Binding of pairs of molecules (computed, isolated molecules, best geometry found, against the relaxed molecules far apart, ±0.1 kcal/mol)

pair: interaction energy (kcal/mol)
- CC(C)[P@@H]CF with aniline (Nc1ccccc1): -4.6